Calculated bond lengths and angles (gas phase, atoms numbered as in the SMILES, hydrogens last)

**OB(O)[C@H]1C[C@H]2[C@H]1CNC[C@H](C(F)(F)F)C[C@@H]2C(F)(F)F**

bond: length (Å)
O1-B2: 1.362
B2-O3: 1.367
B2-C4: 1.575
C4-C5: 1.548
C5-C6: 1.546
C6-C7: 1.546
C7-C8: 1.521
C8-N9: 1.457
N9-C10: 1.451
C10-C11: 1.540
C11-C12: 1.511
C12-F13: 1.339
C12-F14: 1.340
C12-F15: 1.341
C11-C16: 1.536
C16-C17: 1.533
C17-C18: 1.515
C18-F19: 1.341
C18-F20: 1.339
C18-F21: 1.341
C7-C4: 1.568
C17-C6: 1.525
O1-H22: 0.960
O3-H23: 0.958
C4-H24: 1.090
C5-H25: 1.090
C5-H26: 1.090
C6-H27: 1.093
C7-H28: 1.091
C8-H29: 1.099
C8-H30: 1.091
N9-H31: 1.009
C10-H32: 1.097
C10-H33: 1.091
C11-H34: 1.090
C16-H35: 1.089
C16-H36: 1.088
C17-H37: 1.095

angle: value (degrees)
O1-B2-O3: 117.3
O1-B2-C4: 118.2
O3-B2-C4: 124.4
B2-C4-C5: 116.4
B2-C4-C7: 113.8
C5-C4-C7: 87.3
C4-C5-C6: 89.5
C5-C6-C7: 88.2
C5-C6-C17: 118.5
C7-C6-C17: 119.6
C6-C7-C8: 117.4
C6-C7-C4: 88.7
C8-C7-C4: 119.5
C7-C8-N9: 111.9

**OB(O)[C@H]1C[C@H]2C[C@@H](Br)[C@]2(/N=N/c2cncnn2)C1**

bond: length (Å)
O1-B2: 1.360
B2-O3: 1.368
B2-C4: 1.584
C4-C5: 1.578
C5-C6: 1.516
C6-C7: 1.550
C7-C8: 1.554
C8-Br9: 1.935
C8-C10: 1.551
C10-N11: 1.464
N11=N12: 1.244
N12-C13: 1.427
C13:C14: 1.401
C14:N15: 1.319
N15:C16: 1.341
C16:N17: 1.327
N17:N18: 1.334
C10-C19: 1.510
C19-C4: 1.592
C10-C6: 1.534
N18:C13: 1.321
O1-H20: 0.961
O3-H21: 0.957
C4-H22: 1.093
C5-H23: 1.088
C5-H24: 1.088
C6-H25: 1.094
C7-H26: 1.085
C7-H27: 1.086
C8-H28: 1.085
C14-H29: 1.082
C16-H30: 1.080
C19-H31: 1.089
C19-H32: 1.088

angle: value (degrees)
O1-B2-O3: 117.9
O1-B2-C4: 119.6
O3-B2-C4: 122.6
B2-C4-C5: 113.7
B2-C4-C19: 111.3
C5-C4-C19: 107.9
C4-C5-C6: 100.4
C5-C6-C7: 141.0
C5-C6-C10: 102.4
C7-C6-C10: 89.2
C6-C7-C8: 84.0
C7-C8-Br9: 119.2
C7-C8-C10: 88.4
Br9-C8-C10: 119.3

**OB(O)[C@H]1C[C@H]2C[C@H](/N=C/c3ccccc3)OCC[C@@H]21**

bond: length (Å)
O1-B2: 1.363
B2-O3: 1.368
B2-C4: 1.568
C4-C5: 1.554
C5-C6: 1.542
C6-C7: 1.516
C7-C8: 1.532
C8-N9: 1.440
N9=C10: 1.271
C10-C11: 1.471
C11:C12: 1.398
C12:C13: 1.386
C13:C14: 1.395
C14:C15: 1.389
C15:C16: 1.391
C8-O17: 1.419
O17-C18: 1.424
C18-C19: 1.523
C19-C20: 1.511
C20-C4: 1.559
C20-C6: 1.540
C16:C11: 1.394
O1-H21: 0.960
O3-H22: 0.958
C4-H23: 1.094
C5-H24: 1.088
C5-H25: 1.094
C6-H26: 1.092
C7-H27: 1.091
C7-H28: 1.092
C8-H29: 1.095
C10-H30: 1.091
C12-H31: 1.081
C13-H32: 1.081
C14-H33: 1.081
C15-H34: 1.081
C16-H35: 1.083
C18-H36: 1.089
C18-H37: 1.096
C19-H38: 1.093
C19-H39: 1.093
C20-H40: 1.097

angle: value (degrees)
O1-B2-O3: 117.6
O1-B2-C4: 118.5
O3-B2-C4: 123.8
B2-C4-C5: 122.0
B2-C4-C20: 117.5
C5-C4-C20: 87.2
C4-C5-C6: 88.1
C5-C6-C7: 123.2
C5-C6-C20: 88.3
C7-C6-C20: 118.4
C6-C7-C8: 110.2
C7-C8-N9: 108.4
C7-C8-O17: 111.4
N9-C8-O17: 113.5

**OB(O)[C@H]1C[C@H]2C[C@H](/N=C\c3ccccc3)OCC[C@H]21**

bond: length (Å)
O1-B2: 1.369
B2-O3: 1.371
B2-C4: 1.565
C4-C5: 1.548
C5-C6: 1.544
C6-C7: 1.518
C7-C8: 1.525
C8-N9: 1.458
N9=C10: 1.275
C10-C11: 1.482
C11:C12: 1.398
C12:C13: 1.388
C13:C14: 1.391
C14:C15: 1.391
C15:C16: 1.390
C8-O17: 1.417
O17-C18: 1.425
C18-C19: 1.521
C19-C20: 1.518
C20-C4: 1.569
C20-C6: 1.549
C16:C11: 1.398
O1-H21: 0.958
O3-H22: 0.958
C4-H23: 1.092
C5-H24: 1.089
C5-H25: 1.091
C6-H26: 1.089
C7-H27: 1.093
C7-H28: 1.092
C8-H29: 1.092
C10-H30: 1.091
C12-H31: 1.083
C13-H32: 1.081
C14-H33: 1.081
C15-H34: 1.081
C16-H35: 1.081
C18-H36: 1.094
C18-H37: 1.089
C19-H38: 1.095
C19-H39: 1.094
C20-H40: 1.090

angle: value (degrees)
O1-B2-O3: 123.1
O1-B2-C4: 119.0
O3-B2-C4: 117.9
B2-C4-C5: 120.3
B2-C4-C20: 117.1
C5-C4-C20: 88.4
C4-C5-C6: 89.5
C5-C6-C7: 117.6
C5-C6-C20: 89.3
C7-C6-C20: 119.7
C6-C7-C8: 115.7
C7-C8-N9: 109.7
C7-C8-O17: 112.9
N9-C8-O17: 111.0

**OB(O)[C@H]1C[C@H]2C[C@@H](/N=C/c3ccccc3)OCC[C@H]21**

bond: length (Å)
O1-B2: 1.362
B2-O3: 1.372
B2-C4: 1.570
C4-C5: 1.548
C5-C6: 1.542
C6-C7: 1.518
C7-C8: 1.530
C8-N9: 1.441
N9=C10: 1.272
C10-C11: 1.471
C11:C12: 1.398
C12:C13: 1.386
C13:C14: 1.395
C14:C15: 1.389
C15:C16: 1.391
C8-O17: 1.416
O17-C18: 1.414
C18-C19: 1.522
C19-C20: 1.519
C20-C4: 1.572
C20-C6: 1.554
C16:C11: 1.394
O1-H21: 0.960
O3-H22: 0.956
C4-H23: 1.093
C5-H24: 1.090
C5-H25: 1.088
C6-H26: 1.092
C7-H27: 1.092
C7-H28: 1.090
C8-H29: 1.099
C10-H30: 1.090
C12-H31: 1.080
C13-H32: 1.081
C14-H33: 1.081
C15-H34: 1.081
C16-H35: 1.083
C18-H36: 1.098
C18-H37: 1.089
C19-H38: 1.093
C19-H39: 1.095
C20-H40: 1.092

angle: value (degrees)
O1-B2-O3: 117.1
O1-B2-C4: 119.4
O3-B2-C4: 123.4
B2-C4-C5: 119.7
B2-C4-C20: 117.0
C5-C4-C20: 88.1
C4-C5-C6: 89.6
C5-C6-C7: 118.5
C5-C6-C20: 89.0
C7-C6-C20: 120.3
C6-C7-C8: 113.5
C7-C8-N9: 108.9
C7-C8-O17: 111.1
N9-C8-O17: 111.5